**Computed effects of one substituent (isolated molecules, 298.15 K, ±0.02 eV)**

Addition of hydrogen cyanide to the carbonyl group with C#N:

substituent: molecule | product | reaction enthalpy (eV)
- carbamoyl: NC(=O)c1cccc(C(=O)CC(=O)O)c1 | N#CC(O)(CC(=O)O)c1cccc(C(N)=O)c1 | -0.458
- cyclopropyl: O=C(O)CC(=O)c1cccc(C2CC2)c1 | N#CC(O)(CC(=O)O)c1cccc(C2CC2)c1 | -0.476
- chloro: O=C(O)CC(=O)c1cccc(Cl)c1 | N#CC(O)(CC(=O)O)c1cccc(Cl)c1 | -0.479
- fluoro: O=C(O)CC(=O)c1cccc(F)c1 | N#CC(O)(CC(=O)O)c1cccc(F)c1 | -0.482
- aminomethyl: NCc1cccc(C(=O)CC(=O)O)c1 | N#CC(O)(CC(=O)O)c1cccc(CN)c1 | -0.421

Bond dissociation enthalpy:

substituent: molecule | product | bond dissociation enthalpy (eV)
- nitro: N#CC(N)C(=O)OC[N+](=O)[O-] | N#CC(N)[C]=O + [O]C[N+](=O)[O-] | 4.270
- methoxy: COCOC(=O)C(N)C#N | COC[O] + N#CC(N)[C]=O | 4.266
- cyclopropyl: N#CC(N)C(=O)OCC1CC1 | N#CC(N)[C]=O + [O]CC1CC1 | 4.395
- isopropyl: CC(C)COC(=O)C(N)C#N | CC(C)C[O] + N#CC(N)[C]=O | 4.418
- benzyl: N#CC(N)C(=O)OCCc1ccccc1 | N#CC(N)[C]=O + [O]CCc1ccccc1 | 4.440

- nitro: O=[N+]([O-])CCCCCC1CC1 | O=[N+]([O-])CCCC[CH]C1CC1 + [H] | 4.190
- phenyl: c1ccc(CCCCCC2CC2)cc1 | [CH](CCCCc1ccccc1)C1CC1 + [H] | 4.185
- trifluoromethyl: FC(F)(F)CCCCCC1CC1 | FC(F)(F)CCCC[CH]C1CC1 + [H] | 4.214
- H: CCCCCC1CC1 | CCCC[CH]C1CC1 + [H] | 4.213
- methylthio: CSCCCCCC1CC1 | CSCCCC[CH]C1CC1 + [H] | 4.188